Computed heats of reaction (isolated molecules, 298.15 K, from a machine-learned potential, ±0.02 eV)

| reaction | ΔH (eV) | ΔG (eV) |
| --- | --- | --- |
| ON=CC1C2CCCC12 + ClCl (chlorine) → ON=CC1C2CCC(Cl)C12 + Cl (hydrogen chloride) | -1.364 | -1.345 |
| ON=CC1C2CCCC12 + [H][H] (hydrogen) → ONCC1C2CCCC21 | -0.415 | -0.060 |
| ON=CC1C2CCCC12 + [H][H] (hydrogen) → ON=CC1CCCCC1 | -1.606 | -1.242 |
| ON=CC1C2CCCC12 + [H][H] (hydrogen) → ON=CCC1CCCC1 | -1.353 | -1.052 |
| ON=CC1CCC(S)O1 + C (methane) → C=NO + CC1CCC(S)O1 | 0.216 | 0.128 |
| ON=CC1CCC(S)O1 + [H][H] (hydrogen) → ONCC1CCC(S)O1 | -0.684 | -0.320 |
| ON=CC1CCC(S)O1 + ClCl (chlorine) → ON=CC1(Cl)CCC(S)O1 + Cl (hydrogen chloride) | -1.412 | -1.375 |
| ON=CC1CCC(S)O1 + ClCl (chlorine) → ON=CC1CC(Cl)C(S)O1 + Cl (hydrogen chloride) | -1.214 | -1.186 |
| ON=CC1CCC2CC12 + [H][H] (hydrogen) → CC1CCCC1C=NO | -1.500 | -1.187 |
| ON=CC1CCC2CC12 + ClCl (chlorine) → ON=CC1CCC2(Cl)CC12 + Cl (hydrogen chloride) | -1.298 | -1.276 |
| ON=CC1CCC2CC12 + [H][H] (hydrogen) → ONCC1CCC2CC12 | -0.587 | -0.206 |
| ON=CC1CCC2CC12 + [H][H] (hydrogen) → ON=CC1CCCCC1 | -1.644 | -1.279 |